Computed conformers of COc1cncc(/N=C\[C@H]2CC[C@H]3CCCCNC[C@H]32)n1 (isolated molecules, atoms numbered as in the SMILES, hydrogens last, ±0.1 kcal/mol)

conformer	shape	energy above the lowest (kcal/mol)
1	C1-O2-C3-C4 -180°; C6-C7-N8-C9 -94°; N8-C9-C10-C11 139°	0.00
2	C1-O2-C3-C4 -178°; C6-C7-N8-C9 -123°; N8-C9-C10-C11 140°	0.73
3	C1-O2-C3-C4 -179°; C6-C7-N8-C9 -127°; N8-C9-C10-C11 132°	1.10
4	C1-O2-C3-C4 180°; C6-C7-N8-C9 122°; N8-C9-C10-C11 154°	2.00